## Calculated bond lengths and angles of c1ccc([C@H]2CCC[C@H]2C2CC2)cc1 (isolated molecules, atoms numbered as in the SMILES, hydrogens last)

{"bond": "C1:C2", "length_angstrom": 1.389}
{"bond": "C2:C3", "length_angstrom": 1.392}
{"bond": "C3:C4", "length_angstrom": 1.396}
{"bond": "C4-C5", "length_angstrom": 1.510}
{"bond": "C5-C6", "length_angstrom": 1.538}
{"bond": "C6-C7", "length_angstrom": 1.550}
{"bond": "C7-C8", "length_angstrom": 1.537}
{"bond": "C8-C9", "length_angstrom": 1.528}
{"bond": "C9-C10", "length_angstrom": 1.500}
{"bond": "C10-C11", "length_angstrom": 1.502}
{"bond": "C11-C12", "length_angstrom": 1.506}
{"bond": "C4:C13", "length_angstrom": 1.398}
{"bond": "C13:C14", "length_angstrom": 1.389}
{"bond": "C14:C1", "length_angstrom": 1.391}
{"bond": "C9-C5", "length_angstrom": 1.549}
{"bond": "C12-C10", "length_angstrom": 1.502}

{"angle": "C2-C1-C14", "value_degrees": 119.4}
{"angle": "C1-C2-C3", "value_degrees": 120.3}
{"angle": "C2-C3-C4", "value_degrees": 121.0}
{"angle": "C3-C4-C5", "value_degrees": 122.7}
{"angle": "C3-C4-C13", "value_degrees": 118.0}
{"angle": "C5-C4-C13", "value_degrees": 119.3}
{"angle": "C4-C5-C6", "value_degrees": 114.4}
{"angle": "C4-C5-C9", "value_degrees": 112.4}
{"angle": "C6-C5-C9", "value_degrees": 102.1}
{"angle": "C5-C6-C7", "value_degrees": 106.5}
{"angle": "C6-C7-C8", "value_degrees": 105.7}
{"angle": "C7-C8-C9", "value_degrees": 104.7}
{"angle": "C8-C9-C10", "value_degrees": 114.4}
{"angle": "C8-C9-C5", "value_degrees": 103.0}